Tautomeric equilibria, computed (isolated molecules, 298.15 K, ±1.7 kJ/mol):

| tautomer A | tautomer B | ΔH (A to B) (kJ/mol) | ΔG (A to B) (kJ/mol) |
| --- | --- | --- | --- |
| [O-][N+](O)=CCCCCBr | O=[N+]([O-])CCCCCBr | -48 | -51 |
| C#CCCCC=C(N)O | C#CCCCCC(N)=O | -88 | -93 |
| C#CCCCCC(=N)O | C#CCCCCC(N)=O | -49 | -52 |
| C=CCCCC=C(O)OO | C=CCCCCC(=O)OO | -112 | -108 |